Deprotonation enthalpy by substituent, computed (gas phase, 298.15 K, ±0.5 kcal/mol)

| substituent | molecule | product | deprotonation enthalpy (kcal/mol) |
| --- | --- | --- | --- |
| nitro | CC(=O)CC(C)C[N+](=O)[O-] | CC(=O)CC(C)[CH-][N+](=O)[O-] | 349.8 |
| formyl | CC(=O)CC(C)CC=O | CC(=O)CC(C)[CH-]C=O | 358.4 |
| acetyl | CC(=O)CC(C)CC(C)=O | CC(=O)[CH-]C(C)CC(C)=O | 358.8 |
| carboxy | CC(=O)CC(C)CC(=O)O | CC(=O)CC(C)[CH-]C(=O)O | 361.3 |
| methoxycarbonyl | COC(=O)CC(C)CC(C)=O | COC(=O)[CH-]C(C)CC(C)=O | 364.9 |
| methylsulfonyl | CC(=O)CC(C)CS(C)(=O)=O | CC(=O)CC(C)[CH-]S(C)(=O)=O | 366.1 |
| carbamoyl | CC(=O)CC(C)CC(N)=O | CC(=O)CC(C)[CH-]C(N)=O | 367.6 |
| cyano | CC(=O)CC(C)CC#N | CC(=O)CC(C)[CH-]C#N | 370.6 |